Conformers (computed, gas phase, atoms numbered as in the SMILES, hydrogens last, ±0.1 kcal/mol):

**CC(=O)[C@H]1[C@@H](OC(=O)[C@H]2N[C@H](C(N)=O)CCS2)CCC[C@]1(C)Br**

{"conformer": "1", "shape": "C1-C2-C4-C5 107°; C4-C5-O6-C7 -154°; C5-O6-C7-O8 -6°; O6-C7-C9-N10 -58°; N10-C11-C12-N13 15°", "energy_above_the_lowest_kcal_per_mol": 0.00}
{"conformer": "2", "shape": "C1-C2-C4-C5 108°; C4-C5-O6-C7 -97°; C5-O6-C7-O8 -4°; O6-C7-C9-N10 33°; N10-C11-C12-N13 -171°; C2 on C4 axial; O6 on C5 equatorial; C22 on C21 equatorial; Br23 on C21 axial; C7 on C9 equatorial; C12 on C11 axial", "energy_above_the_lowest_kcal_per_mol": 1.34}
{"conformer": "3", "shape": "C1-C2-C4-C5 110°; C4-C5-O6-C7 -157°; C5-O6-C7-O8 3°; O6-C7-C9-N10 39°; N10-C11-C12-N13 25°", "energy_above_the_lowest_kcal_per_mol": 1.76}
{"conformer": "4", "shape": "C1-C2-C4-C5 113°; C4-C5-O6-C7 -105°; C5-O6-C7-O8 -13°; O6-C7-C9-N10 -21°; N10-C11-C12-N13 27°", "energy_above_the_lowest_kcal_per_mol": 2.06}
{"conformer": "5", "shape": "C1-C2-C4-C5 99°; C4-C5-O6-C7 -157°; C5-O6-C7-O8 1°; O6-C7-C9-N10 -42°; N10-C11-C12-N13 -166°; C2 on C4 axial; O6 on C5 equatorial; C22 on C21 equatorial; Br23 on C21 axial; C7 on C9 equatorial; C12 on C11 axial", "energy_above_the_lowest_kcal_per_mol": 2.77}

**CP(C)CC(=O)/C=C\OC(F)(F)F**

{"conformer": "1", "shape": "C1-P2-C4-C5 78°; P2-C4-C5-O6 -99°; C4-C5-C7-C8 2°; C7-C8-O9-C10 -169°; C8-O9-C10-F11 179°", "energy_above_the_lowest_kcal_per_mol": 0.00}
{"conformer": "2", "shape": "C1-P2-C4-C5 -60°; P2-C4-C5-O6 82°; C4-C5-C7-C8 0°; C7-C8-O9-C10 -180°; C8-O9-C10-F11 -60°", "energy_above_the_lowest_kcal_per_mol": 0.11}
{"conformer": "3", "shape": "C1-P2-C4-C5 -74°; P2-C4-C5-O6 10°; C4-C5-C7-C8 -3°; C7-C8-O9-C10 178°; C8-O9-C10-F11 -180°", "energy_above_the_lowest_kcal_per_mol": 1.78}
{"conformer": "4", "shape": "C1-P2-C4-C5 70°; P2-C4-C5-O6 -105°; C4-C5-C7-C8 176°; C7-C8-O9-C10 -178°; C8-O9-C10-F11 180°", "energy_above_the_lowest_kcal_per_mol": 1.79}
{"conformer": "5", "shape": "C1-P2-C4-C5 -179°; P2-C4-C5-O6 84°; C4-C5-C7-C8 -13°; C7-C8-O9-C10 174°; C8-O9-C10-F11 61°", "energy_above_the_lowest_kcal_per_mol": 2.19}

**CNCNCOc1sccc1CCl**

{"conformer": "1", "shape": "C1-N2-C3-N4 77°; N2-C3-N4-C5 -171°; C3-N4-C5-O6 -56°; N4-C5-O6-C7 -59°; C5-O6-C7-S8 -45°", "energy_above_the_lowest_kcal_per_mol": 0.00}
{"conformer": "2", "shape": "C1-N2-C3-N4 179°; N2-C3-N4-C5 157°; C3-N4-C5-O6 82°; N4-C5-O6-C7 -59°; C5-O6-C7-S8 106°", "energy_above_the_lowest_kcal_per_mol": 1.71}
{"conformer": "3", "shape": "C1-N2-C3-N4 178°; N2-C3-N4-C5 -179°; C3-N4-C5-O6 -107°; N4-C5-O6-C7 66°; C5-O6-C7-S8 80°", "energy_above_the_lowest_kcal_per_mol": 2.21}
{"conformer": "4", "shape": "C1-N2-C3-N4 175°; N2-C3-N4-C5 -69°; C3-N4-C5-O6 -63°; N4-C5-O6-C7 158°; C5-O6-C7-S8 -53°", "energy_above_the_lowest_kcal_per_mol": 2.44}
{"conformer": "5", "shape": "C1-N2-C3-N4 65°; N2-C3-N4-C5 162°; C3-N4-C5-O6 62°; N4-C5-O6-C7 178°; C5-O6-C7-S8 6°", "energy_above_the_lowest_kcal_per_mol": 2.46}

**N#C[C@]12CNCC[C@H]1N[C@H](NCc1ncccn1)O2**

{"conformer": "1", "shape": "N9-C10-N11-C12 -172°; C10-N11-C12-C13 79°; N11-C12-C13-N14 40°; C2 on C3 equatorial; O19 on C3 axial; N9 on C8 equatorial", "energy_above_the_lowest_kcal_per_mol": 0.00}
{"conformer": "2", "shape": "N9-C10-N11-C12 -65°; C10-N11-C12-C13 -69°; N11-C12-C13-N14 -54°; C2 on C3 axial; O19 on C3 equatorial; N9 on C8 axial", "energy_above_the_lowest_kcal_per_mol": 0.05}
{"conformer": "3", "shape": "N9-C10-N11-C12 -66°; C10-N11-C12-C13 -164°; N11-C12-C13-N14 -155°; C2 on C3 axial; O19 on C3 equatorial; N9 on C8 axial", "energy_above_the_lowest_kcal_per_mol": 2.15}
{"conformer": "4", "shape": "N9-C10-N11-C12 180°; C10-N11-C12-C13 -164°; N11-C12-C13-N14 -154°; C2 on C3 axial; O19 on C3 equatorial; N9 on C8 axial", "energy_above_the_lowest_kcal_per_mol": 2.60}
{"conformer": "5", "shape": "N9-C10-N11-C12 178°; C10-N11-C12-C13 79°; N11-C12-C13-N14 42°", "energy_above_the_lowest_kcal_per_mol": 3.36}

**N#C[C@]12CNCC[C@H]1N[C@@H](NCc1ncccn1)O2**

{"conformer": "1", "shape": "N9-C10-N11-C12 -180°; C10-N11-C12-C13 -79°; N11-C12-C13-N14 -42°; C2 on C3 axial; O19 on C3 equatorial; N9 on C8 axial", "energy_above_the_lowest_kcal_per_mol": 0.00}
{"conformer": "2", "shape": "N9-C10-N11-C12 164°; C10-N11-C12-C13 -80°; N11-C12-C13-N14 -27°", "energy_above_the_lowest_kcal_per_mol": 0.53}
{"conformer": "3", "shape": "N9-C10-N11-C12 -173°; C10-N11-C12-C13 -167°; N11-C12-C13-N14 -153°; C2 on C3 axial; O19 on C3 equatorial; N9 on C8 axial", "energy_above_the_lowest_kcal_per_mol": 0.65}
{"conformer": "4", "shape": "N9-C10-N11-C12 180°; C10-N11-C12-C13 -170°; N11-C12-C13-N14 -152°", "energy_above_the_lowest_kcal_per_mol": 1.62}
{"conformer": "5", "shape": "N9-C10-N11-C12 168°; C10-N11-C12-C13 -82°; N11-C12-C13-N14 -27°", "energy_above_the_lowest_kcal_per_mol": 1.62}

**O=C(OC1CCCCC1)n1ncc(/N=N/c2cncnc2)n1**

{"conformer": "1", "shape": "O1-C2-O3-C4 3°; C2-O3-C4-C5 81°; O1-C2-N10-N11 1°; C12-C13-N14-N15 -1°; N14-N15-C16-C17 -2°; O3 on C4 equatorial", "energy_above_the_lowest_kcal_per_mol": 0.00}
{"conformer": "2", "shape": "O1-C2-O3-C4 -3°; C2-O3-C4-C5 -81°; O1-C2-N10-N11 -1°; C12-C13-N14-N15 2°; N14-N15-C16-C17 -174°; O3 on C4 axial", "energy_above_the_lowest_kcal_per_mol": 0.07}
{"conformer": "3", "shape": "O1-C2-O3-C4 1°; C2-O3-C4-C5 -156°; O1-C2-N10-N11 -179°; C12-C13-N14-N15 1°; N14-N15-C16-C17 -175°; O3 on C4 equatorial", "energy_above_the_lowest_kcal_per_mol": 0.12}
{"conformer": "4", "shape": "O1-C2-O3-C4 1°; C2-O3-C4-C5 -157°; O1-C2-N10-N11 -180°; C12-C13-N14-N15 3°; N14-N15-C16-C17 -170°; O3 on C4 equatorial", "energy_above_the_lowest_kcal_per_mol": 0.17}
{"conformer": "5", "shape": "O1-C2-O3-C4 -2°; C2-O3-C4-C5 -80°; O1-C2-N10-N11 180°; C12-C13-N14-N15 1°; N14-N15-C16-C17 2°; O3 on C4 axial", "energy_above_the_lowest_kcal_per_mol": 0.19}